Bonds broken and formed, computed (isolated molecules, 298.15 K, bond dissociation enthalpies in kcal/mol, machine-learned potential, ±0.6 kcal/mol)

NC(=O)c1nc(O)co1 + chloromethane (CCl) → acetamide (CC(N)=O) + Oc1coc(Cl)n1; broken C-C in NC(=O)c1nc(O)co1 107.2, C-Cl in chloromethane (CCl) 83.6; formed C-C in acetamide (CC(N)=O) 87.7, C-Cl in Oc1coc(Cl)n1 99.6; ΔH 190.8 - 187.3 = 3.5 kcal/mol

C=CCNCCc1ccccc1 + hydrogen chloride (Cl) → C=CCNCCCl + benzene (c1ccccc1); broken C-C in C=CCNCCc1ccccc1 103.5, Cl-H in hydrogen chloride (Cl) 103.0; formed C-Cl in C=CCNCCCl 85.3, C-H in benzene (c1ccccc1) 112.6; ΔH 206.5 - 197.9 = 8.6 kcal/mol

O=C(O)c1cccc2cc(C(F)(F)F)[nH]c12 + ammonia (N) → NC(F)(F)F + O=C(O)c1cccc2cc[nH]c12; broken C-C in O=C(O)c1cccc2cc(C(F)(F)F)[nH]c12 115.7, N-H in ammonia (N) 107.2; formed C-N in NC(F)(F)F 104.3, C-H in O=C(O)c1cccc2cc[nH]c12 119.4; ΔH 222.9 - 223.7 = -0.8 kcal/mol